Geometry and vibrations, computed (isolated molecules, Å, at the energy minimum)

**CC(C)[C@@H]1CO[C@H](C(N)=O)C1, C8H15NO2**

Harmonic vibrations (cm^-1): 27, 52, 77, 122, 166, 215, 237, 256, 288, 330, 352, 369, 422, 445, 475, 526, 579, 648, 671, 742, 847, 872, 912, 932, 936, 972, 978, 994, 1029, 1076, 1092, 1105, 1143, 1168, 1181, 1205, 1215, 1261, 1275, 1306, 1335, 1340, 1358, 1361, 1380, 1404, 1408, 1418, 1424, 1494, 1497, 1502, 1513, 1519, 1528, 1599, 1769, 2991, 3003, 3021, 3028, 3031, 3043, 3060, 3100, 3105, 3108, 3114, 3118, 3141, 3598, 3740
Zero-point energy: 143.7 kcal/mol
Entropy at 298.15 K (vibrations below 60 cm^-1 counted as 60): 447.0 J/(mol K)
Rotational constants (GHz): 2.330, 0.595, 0.515

26
CC(C)[C@@H]1CO[C@H](C(N)=O)C1 C8H15NO2
C 0.0292 0.9765 3.0231
H -1.4387 0.7856 -3.3139
H 1.3926 0.2921 -0.9200
H 1.3897 -1.9301 0.0276
C 0.7882 0.6882 1.7403
H -1.4992 -0.5734 -1.2199
C -0.0463 -1.4275 -2.5410
H -0.2900 -1.7469 0.5775
H -0.7327 0.0157 4.6421
C -0.0501 1.0147 0.5047
C 0.6557 -1.2200 0.4020
H -0.7305 -1.5972 -3.3719
O -0.2772 2.1165 3.3185
H 0.1152 -0.9969 3.4997
C -0.7483 0.9747 -2.4924
C -0.5381 -0.2843 -1.6598
H 1.6984 1.2900 1.7668
H -1.1518 1.7910 -1.8953
O 1.1539 -0.6897 1.6317
H 0.0841 2.0448 0.1890
N -0.2958 -0.1162 3.7490
H 0.1991 1.3069 -2.9219
H 0.9339 -1.1901 -2.9594
C 0.4269 -0.0227 -0.5095
H 0.0425 -2.3609 -1.9857
H -1.1106 0.8591 0.7189

**CC(C)[C@@H]1CO[C@@H](CN)C1, C8H17NO**

Harmonic vibrations (cm^-1): 38, 81, 125, 166, 181, 233, 250, 256, 278, 323, 337, 361, 434, 460, 561, 619, 713, 816, 857, 867, 908, 920, 931, 952, 973, 993, 1002, 1042, 1074, 1099, 1123, 1146, 1162, 1178, 1195, 1207, 1231, 1270, 1293, 1309, 1316, 1337, 1349, 1361, 1380, 1406, 1409, 1414, 1422, 1432, 1488, 1494, 1500, 1506, 1512, 1518, 1522, 1648, 2968, 2995, 3000, 3014, 3026, 3028, 3034, 3048, 3074, 3098, 3102, 3108, 3113, 3114, 3123, 3510, 3597
Zero-point energy: 155.7 kcal/mol
Entropy at 298.15 K (vibrations below 60 cm^-1 counted as 60): 428.3 J/(mol K)
Rotational constants (GHz): 2.418, 0.777, 0.694

27
CC(C)[C@@H]1CO[C@@H](CN)C1 C8H17NO
H 1.9436 -0.3440 -3.5316
C 1.1434 0.5077 1.0124
H 2.2924 -0.4788 -1.9497
N 1.5912 -0.1559 -2.6037
H 1.8415 -0.1487 1.5272
H 0.7147 2.6209 -0.9022
H -1.4559 -1.6987 3.1936
H -1.2018 1.4815 -0.3211
H -1.5101 0.4006 1.8272
C -0.0546 -0.2031 0.3981
H -3.1381 -1.4424 1.3777
C 1.4049 1.2783 -2.4110
O 1.8298 1.0919 -0.0813
H 0.6852 1.6425 -3.1459
H -2.0261 -2.1219 0.1888
H -0.2628 -2.3740 2.0854
C -1.1665 -0.5408 1.3830
H 0.8048 1.2834 1.7136
H 0.1432 -0.9692 3.0723
H 2.3258 1.8602 -2.5275
H -0.8452 0.2900 -1.5827
H 0.3002 -1.1253 -0.0720
C 0.8517 1.5421 -1.0271
C -0.4486 0.7885 -0.7016
C -0.6543 -1.4430 2.5006
C -2.3445 -1.1961 0.6721
H -2.7640 -0.5458 -0.0946